Reaction enthalpies from bond strengths (computed, isolated molecules, 298.15 K, bond dissociation enthalpies in kJ/mol, from a machine-learned potential, ±2 kJ/mol)

ClCSCCl + Cl → ClCCl + SCCl; broken C-S in ClCSCCl 304.6, Cl-H in Cl 431.1; formed C-Cl in ClCCl 329.8, S-H in SCCl 365.5; ΔH 735.7 - 695.3 = 40.4 kJ/mol

CS(=O)(=O)CNS(=O)(=O)CS + OO → CS(=O)(=O)O + O=S(=O)(CS)NCO; broken S-C in CS(=O)(=O)CNS(=O)(=O)CS 275.4, O-O in OO 209.5; formed S-O in CS(=O)(=O)O 378.3, C-O in O=S(=O)(CS)NCO 396.9; ΔH 484.9 - 775.2 = -290.3 kJ/mol

C=NOC(=O)CCC(C)=O + N → C=NOC(=O)CCN + CC=O; broken C-C in C=NOC(=O)CCC(C)=O 356.9, N-H in N 448.6; formed C-N in C=NOC(=O)CCN 364.4, C-H in CC=O 372.9; ΔH 805.5 - 737.3 = 68.2 kJ/mol

CCc1ncc(NC(C)=O)cn1 + F → CF + CC(=O)Nc1cnc(C)nc1; broken C-C in CCc1ncc(NC(C)=O)cn1 332.1, F-H in F 570.3; formed C-F in CF 461.5, C-H in CC(=O)Nc1cnc(C)nc1 382.8; ΔH 902.4 - 844.3 = 58.1 kJ/mol